Conformers, computed (isolated molecules, atoms numbered as in the SMILES, hydrogens last, ±0.4 kJ/mol)

**COCNC(=O)OCC(=O)O**

| conformer | shape | ΔE (kJ/mol) |
| --- | --- | --- |
| 1 | C1-O2-C3-N4 69°; O2-C3-N4-C5 -96°; C3-N4-C5-O6 -13°; N4-C5-O7-C8 -173°; C5-O7-C8-C9 72° | 0.0 |
| 2 | C1-O2-C3-N4 70°; O2-C3-N4-C5 -102°; C3-N4-C5-O6 -4°; N4-C5-O7-C8 173°; C5-O7-C8-C9 -75° | 3.8 |
| 3 | C1-O2-C3-N4 71°; O2-C3-N4-C5 -102°; C3-N4-C5-O6 -1°; N4-C5-O7-C8 -171°; C5-O7-C8-C9 -83°; hydrogen bond O11-H···O6 1.77 Å | 9.0 |
| 4 | C1-O2-C3-N4 -70°; O2-C3-N4-C5 -57°; C3-N4-C5-O6 161°; N4-C5-O7-C8 164°; C5-O7-C8-C9 -102°; hydrogen bond O11-H···O2 1.93 Å | 10.2 |
| 5 | C1-O2-C3-N4 -61°; O2-C3-N4-C5 -68°; C3-N4-C5-O6 169°; N4-C5-O7-C8 174°; C5-O7-C8-C9 -72° | 15.0 |

**COCNC(=O)OCC(C)(C)C**

| conformer | shape | ΔE (kJ/mol) |
| --- | --- | --- |
| 1 | C1-O2-C3-N4 70°; O2-C3-N4-C5 -104°; C3-N4-C5-O6 176°; N4-C5-O7-C8 -176°; C5-O7-C8-C9 -107° | 0.0 |
| 2 | C1-O2-C3-N4 176°; O2-C3-N4-C5 -84°; C3-N4-C5-O6 -17°; N4-C5-O7-C8 177°; C5-O7-C8-C9 180° | 0.3 |
| 3 | C1-O2-C3-N4 66°; O2-C3-N4-C5 67°; C3-N4-C5-O6 -164°; N4-C5-O7-C8 -172°; C5-O7-C8-C9 103° | 0.4 |
| 4 | C1-O2-C3-N4 -68°; O2-C3-N4-C5 -83°; C3-N4-C5-O6 -11°; N4-C5-O7-C8 176°; C5-O7-C8-C9 -104° | 1.3 |
| 5 | C1-O2-C3-N4 176°; O2-C3-N4-C5 -71°; C3-N4-C5-O6 161°; N4-C5-O7-C8 174°; C5-O7-C8-C9 -102° | 1.7 |

**COCNC(=O)OCC(C)=O**

| conformer | shape | ΔE (kJ/mol) |
| --- | --- | --- |
| 1 | C1-O2-C3-N4 -69°; O2-C3-N4-C5 96°; C3-N4-C5-O6 13°; N4-C5-O7-C8 172°; C5-O7-C8-C9 -69° | 0.0 |
| 2 | C1-O2-C3-N4 -70°; O2-C3-N4-C5 101°; C3-N4-C5-O6 4°; N4-C5-O7-C8 -172°; C5-O7-C8-C9 71° | 4.3 |
| 3 | C1-O2-C3-N4 71°; O2-C3-N4-C5 -99°; C3-N4-C5-O6 169°; N4-C5-O7-C8 177°; C5-O7-C8-C9 -72° | 6.7 |
| 4 | C1-O2-C3-N4 178°; O2-C3-N4-C5 -72°; C3-N4-C5-O6 163°; N4-C5-O7-C8 178°; C5-O7-C8-C9 -88° | 13.1 |
| 5 | C1-O2-C3-N4 -66°; O2-C3-N4-C5 -80°; C3-N4-C5-O6 178°; N4-C5-O7-C8 -173°; C5-O7-C8-C9 72° | 14.2 |

**COCNC(=O)OCC(N)=O**

| conformer | shape | ΔE (kJ/mol) |
| --- | --- | --- |
| 1 | C1-O2-C3-N4 177°; O2-C3-N4-C5 -65°; C3-N4-C5-O6 161°; N4-C5-O7-C8 169°; C5-O7-C8-C9 -93°; hydrogen bond N10-H···O2 2.12 Å | 0.0 |
| 2 | C1-O2-C3-N4 -71°; O2-C3-N4-C5 99°; C3-N4-C5-O6 8°; N4-C5-O7-C8 -177°; C5-O7-C8-C9 -170° | 2.2 |
| 3 | C1-O2-C3-N4 -71°; O2-C3-N4-C5 95°; C3-N4-C5-O6 -167°; N4-C5-O7-C8 -177°; C5-O7-C8-C9 67° | 7.0 |
| 4 | C1-O2-C3-N4 -177°; O2-C3-N4-C5 76°; C3-N4-C5-O6 -164°; N4-C5-O7-C8 -176°; C5-O7-C8-C9 -88°; hydrogen bond N10-H···O6 2.03 Å | 8.8 |

**COCNC(=O)OCF**

| conformer | shape | ΔE (kJ/mol) |
| --- | --- | --- |
| 1 | C1-O2-C3-N4 70°; O2-C3-N4-C5 -100°; C3-N4-C5-O6 -6°; N4-C5-O7-C8 173°; C5-O7-C8-F9 -86° | 0.0 |
| 2 | C1-O2-C3-N4 -177°; O2-C3-N4-C5 86°; C3-N4-C5-O6 15°; N4-C5-O7-C8 -172°; C5-O7-C8-F9 87° | 6.5 |
| 3 | C1-O2-C3-N4 71°; O2-C3-N4-C5 -99°; C3-N4-C5-O6 174°; N4-C5-O7-C8 -172°; C5-O7-C8-F9 86° | 8.0 |
| 4 | C1-O2-C3-N4 -67°; O2-C3-N4-C5 -76°; C3-N4-C5-O6 171°; N4-C5-O7-C8 -174°; C5-O7-C8-F9 85° | 10.8 |
| 5 | C1-O2-C3-N4 177°; O2-C3-N4-C5 -85°; C3-N4-C5-O6 -15°; N4-C5-O7-C8 178°; C5-O7-C8-F9 -177° | 15.3 |

**COCNC(=O)OCO**

| conformer | shape | ΔE (kJ/mol) |
| --- | --- | --- |
| 1 | C1-O2-C3-N4 70°; O2-C3-N4-C5 -99°; C3-N4-C5-O6 -9°; N4-C5-O7-C8 177°; C5-O7-C8-O9 68°; hydrogen bond O9-H···O6 2.18 Å | 0.0 |
| 2 | C1-O2-C3-N4 71°; O2-C3-N4-C5 -100°; C3-N4-C5-O6 -5°; N4-C5-O7-C8 -180°; C5-O7-C8-O9 -68°; hydrogen bond O9-H···O6 2.20 Å | 0.4 |
| 3 | C1-O2-C3-N4 70°; O2-C3-N4-C5 -97°; C3-N4-C5-O6 172°; N4-C5-O7-C8 -178°; C5-O7-C8-O9 -67°; hydrogen bond O9-H···O6 2.17 Å | 5.6 |
| 4 | C1-O2-C3-N4 70°; O2-C3-N4-C5 -97°; C3-N4-C5-O6 170°; N4-C5-O7-C8 179°; C5-O7-C8-O9 68°; hydrogen bond O9-H···O6 2.17 Å | 6.6 |
| 5 | C1-O2-C3-N4 -180°; O2-C3-N4-C5 -179°; C3-N4-C5-O6 5°; N4-C5-O7-C8 -178°; C5-O7-C8-O9 -68°; hydrogen bond O9-H···O6 2.18 Å | 17.8 |